**Electron affinities of radicals, calculated (gas phase, 298.15 K, ±0.03 eV)**

radical: anion, electron affinity (eV)
[CH2]C(=O)OCC=CN(C)C: [CH2-]C(=O)OCC=CN(C)C, 1.671
[N-]=[N+]=CC(=O)[CH]S: [N-]=[N+]=CC(=O)[CH-]S, 1.874
[CH2]C(=O)c1cnc2cc3c(cc2c1C)OCN3: [CH2-]C(=O)c1cnc2cc3c(cc2c1C)OCN3, 2.251
CC(=O)c1cnc2cc3c(cc2c1C)OC[N]3: CC(=O)c1cnc2cc3c(cc2c1C)OC[N-]3, 2.523
CC(=O)CC(=O)C(=O)[CH]Oc1ccccc1: CC(=O)CC(=O)C(=O)[CH-]Oc1ccccc1, 2.575
[N-]=[N+]=CC(=O)C[S]: [N-]=[N+]=CC(=O)C[S-], 2.668
[CH2]C(=O)CC(=O)C(=O)COc1ccccc1: [CH2-]C(=O)CC(=O)C(=O)COc1ccccc1, 2.688
CC(=O)[CH]C(=O)C(=O)COc1ccccc1: CC(=O)[CH-]C(=O)C(=O)COc1ccccc1, 3.499